## Calculated bond dissociation enthalpy by substituent (gas phase, 298.15 K, ±0.7 kcal/mol)

| substituent | molecule | product | bond dissociation enthalpy (kcal/mol) |
| --- | --- | --- | --- |
| dimethylamino | CN(C)c1c[nH]c2cc(C(N)=O)ccc12 | CN(C)c1[c][nH]c2cc(C(N)=O)ccc12 + [H] | 110.2 |
| amino | NC(=O)c1ccc2c(N)c[nH]c2c1 | NC(=O)c1ccc2c(N)[c][nH]c2c1 + [H] | 111.2 |
| hydroxy | NC(=O)c1ccc2c(O)c[nH]c2c1 | NC(=O)c1ccc2c(O)[c][nH]c2c1 + [H] | 113.1 |
| methoxy | COc1c[nH]c2cc(C(N)=O)ccc12 | COc1[c][nH]c2cc(C(N)=O)ccc12 + [H] | 115.1 |
| acetamido | CC(=O)Nc1c[nH]c2cc(C(N)=O)ccc12 | CC(=O)Nc1[c][nH]c2cc(C(N)=O)ccc12 + [H] | 117.0 |
| carbamoyl | NC(=O)c1ccc2c(C(N)=O)c[nH]c2c1 | NC(=O)c1ccc2c(C(N)=O)[c][nH]c2c1 + [H] | 118.3 |
| tert-butyl | CC(C)(C)c1c[nH]c2cc(C(N)=O)ccc12 | CC(C)(C)c1[c][nH]c2cc(C(N)=O)ccc12 + [H] | 118.7 |
| acetyl | CC(=O)c1c[nH]c2cc(C(N)=O)ccc12 | CC(=O)c1[c][nH]c2cc(C(N)=O)ccc12 + [H] | 118.8 |
| aminomethyl | NCc1c[nH]c2cc(C(N)=O)ccc12 | NCc1[c][nH]c2cc(C(N)=O)ccc12 + [H] | 118.9 |
| ethyl | CCc1c[nH]c2cc(C(N)=O)ccc12 | CCc1[c][nH]c2cc(C(N)=O)ccc12 + [H] | 119.0 |
| isopropyl | CC(C)c1c[nH]c2cc(C(N)=O)ccc12 | CC(C)c1[c][nH]c2cc(C(N)=O)ccc12 + [H] | 119.1 |
| methyl | Cc1c[nH]c2cc(C(N)=O)ccc12 | Cc1[c][nH]c2cc(C(N)=O)ccc12 + [H] | 119.2 |
| H | NC(=O)c1ccc2cc[nH]c2c1 | NC(=O)c1ccc2c[c][nH]c2c1 + [H] | 119.2 |
| cyclopropyl | NC(=O)c1ccc2c(C3CC3)c[nH]c2c1 | NC(=O)c1ccc2c(C3CC3)[c][nH]c2c1 + [H] | 119.2 |
| hydroxymethyl | NC(=O)c1ccc2c(CO)c[nH]c2c1 | NC(=O)c1ccc2c(CO)[c][nH]c2c1 + [H] | 119.3 |
| phenyl | NC(=O)c1ccc2c(-c3ccccc3)c[nH]c2c1 | NC(=O)c1ccc2c(-c3ccccc3)[c][nH]c2c1 + [H] | 119.3 |
| vinyl | C=Cc1c[nH]c2cc(C(N)=O)ccc12 | C=Cc1[c][nH]c2cc(C(N)=O)ccc12 + [H] | 119.4 |
| formyl | NC(=O)c1ccc2c(C=O)c[nH]c2c1 | NC(=O)c1ccc2c(C=O)[c][nH]c2c1 + [H] | 119.5 |
| acetoxy | CC(=O)Oc1c[nH]c2cc(C(N)=O)ccc12 | CC(=O)Oc1[c][nH]c2cc(C(N)=O)ccc12 + [H] | 120.0 |
| methylthio | CSc1c[nH]c2cc(C(N)=O)ccc12 | CSc1[c][nH]c2cc(C(N)=O)ccc12 + [H] | 120.0 |
| mercapto | NC(=O)c1ccc2c(S)c[nH]c2c1 | NC(=O)c1ccc2c(S)[c][nH]c2c1 + [H] | 120.2 |
| ethynyl | C#Cc1c[nH]c2cc(C(N)=O)ccc12 | C#Cc1[c][nH]c2cc(C(N)=O)ccc12 + [H] | 120.2 |
| methoxycarbonyl | COC(=O)c1c[nH]c2cc(C(N)=O)ccc12 | COC(=O)c1[c][nH]c2cc(C(N)=O)ccc12 + [H] | 120.3 |
| carboxy | NC(=O)c1ccc2c(C(=O)O)c[nH]c2c1 | NC(=O)c1ccc2c(C(=O)O)[c][nH]c2c1 + [H] | 120.4 |
| cyano | N#Cc1c[nH]c2cc(C(N)=O)ccc12 | N#Cc1[c][nH]c2cc(C(N)=O)ccc12 + [H] | 120.7 |
| trifluoromethyl | NC(=O)c1ccc2c(C(F)(F)F)c[nH]c2c1 | NC(=O)c1ccc2c(C(F)(F)F)[c][nH]c2c1 + [H] | 120.8 |
| bromo | NC(=O)c1ccc2c(Br)c[nH]c2c1 | NC(=O)c1ccc2c(Br)[c][nH]c2c1 + [H] | 120.8 |
| chloro | NC(=O)c1ccc2c(Cl)c[nH]c2c1 | NC(=O)c1ccc2c(Cl)[c][nH]c2c1 + [H] | 120.9 |
| fluoro | NC(=O)c1ccc2c(F)c[nH]c2c1 | NC(=O)c1ccc2c(F)[c][nH]c2c1 + [H] | 121.1 |
| methylsulfonyl | CS(=O)(=O)c1c[nH]c2cc(C(N)=O)ccc12 | CS(=O)(=O)c1[c][nH]c2cc(C(N)=O)ccc12 + [H] | 121.5 |
| nitro | NC(=O)c1ccc2c([N+](=O)[O-])c[nH]c2c1 | NC(=O)c1ccc2c([N+](=O)[O-])[c][nH]c2c1 + [H] | 122.0 |